## Geometry (calculated, isolated molecules, Å, at the energy minimum)

### C#Cc1cccc(/C=C\C(N)=O)c1, C11H9NO

22
C#Cc1cccc(/C=C\C(N)=O)c1
C 3.3303 -1.8287 -2.7591
H -1.5166 3.4612 0.7604
C -0.1015 -0.4093 1.1985
C 0.3456 -1.7211 1.1035
H 0.0218 -2.4519 1.8306
H 0.6277 2.6924 0.1136
C 0.3168 0.5489 0.2700
H 1.5672 -3.1158 0.0117
H -2.2796 0.3890 -0.6553
C 2.5652 -1.5180 -1.8788
H -3.6428 0.0025 0.3339
C 1.6576 -1.1473 -0.8366
N -2.9082 0.6403 0.0844
H 1.5627 0.9063 -1.4446
C -0.1294 1.9510 0.3420
O -3.1900 1.7797 2.0195
C -2.5484 1.5720 1.0061
C 1.2111 0.1721 -0.7320
C 1.2154 -2.0974 0.0886
H -0.7607 -0.1200 2.0055
C -1.3485 2.3967 0.6703
H 4.0042 -2.1025 -3.5322

Rotational constants (GHz): 2.045, 0.409, 0.377

### O=P(O)(O)OC[C@H](O)CC(F)(F)F, C4H8F3O5P

21
O=P(O)(O)OC[C@H](O)CC(F)(F)F
H 0.5185 0.2917 1.4683
F 2.8654 0.6438 1.0053
H -2.5318 2.0877 0.5911
C 2.6938 0.8564 -0.3096
O -2.0953 1.4225 1.1299
P -2.3773 -0.0418 0.6154
O -3.5722 -0.5443 1.5049
H -4.1435 -1.1424 1.0164
H -1.0681 -1.1467 -1.4740
H -0.0342 0.6735 -0.8827
O -0.1167 -1.3148 -1.4144
O -1.1727 -0.8445 1.1909
H 1.9815 -0.0897 -2.0458
H 2.3767 -1.1883 -0.7287
C 0.4223 -0.2851 -0.6201
F 2.1017 2.0524 -0.4342
C 1.9038 -0.2374 -0.9710
O -2.6131 -0.1506 -0.8252
C 0.2012 -0.5556 0.8641
F 3.9130 0.9593 -0.8464
H 0.7467 -1.4459 1.1657

Rotational constants (GHz): 1.562, 0.341, 0.323

### CSCC(=O)/C=C(/O)C(C)=O, C7H10O3S

21
CSCC(=O)/C=C(/O)C(C)=O
H 1.5174 -0.2516 -4.1486
C -1.3064 -0.1498 -1.7428
H -0.4157 -1.9949 -0.0844
S -0.3508 -1.0645 -2.9767
C 0.3437 0.0604 2.6654
H -2.1561 -0.7839 -1.4947
C 0.8851 0.1827 -3.3782
H -0.8675 1.6328 1.8608
H -1.6498 0.7952 -2.1582
C 0.0696 1.5019 2.3955
C -0.2426 -1.0239 0.3630
H 1.4907 0.4343 -2.5116
C 0.1340 -1.0524 1.6598
H 0.4079 1.0797 -3.7658
C -0.4385 0.1226 -0.5340
H 0.0464 2.0177 3.3504
O 0.7158 -0.3138 3.7652
O 0.0948 1.2111 -0.4063
H 0.8481 1.9134 1.7585
O 0.3086 -2.2543 2.2312
H 0.5652 -2.0631 3.1513

Rotational constants (GHz): 2.002, 0.462, 0.408

### CSCC(=O)/C=C(\O)C(C)=O, C7H10O3S

21
CSCC(=O)/C=C(\O)C(C)=O
C 1.7960 -0.0659 -2.1123
H -0.2121 -2.2656 1.9919
H 3.1642 1.5551 -2.3160
H -2.6794 0.7304 1.1849
O 1.8262 -1.2228 -2.4677
C 1.1312 0.2985 -0.8098
O -0.0997 0.9121 1.6099
C 0.5323 -0.6401 -0.0377
O 1.1870 1.5922 -0.5046
H 0.7201 1.6806 0.3636
C 2.3934 1.0584 -2.9041
S -2.3874 -1.6668 1.3213
H 1.6336 1.8086 -3.1187
C -0.7598 -1.3258 2.0361
C -3.1953 -0.0952 1.6684
H -4.2030 -0.1752 1.2686
H -0.8607 -0.9958 3.0676
H 2.8120 0.6627 -3.8230
H 0.5293 -1.6629 -0.3781
H -3.2454 0.0797 2.7407
C -0.0827 -0.2622 1.2191

Rotational constants (GHz): 1.945, 0.453, 0.410

### O=C(Oc1ccccc1)c1cnsc1, C10H7NO2S

21
O=C(Oc1ccccc1)c1cnsc1
C 1.1461 0.5940 -2.3182
C -0.4545 -1.5903 2.7098
H -0.0117 -2.4172 3.2458
C 0.1870 0.4769 -3.2944
C -1.9859 0.2659 2.6320
O 1.8434 0.4481 -0.0601
H -2.0157 1.3616 0.7685
O -0.3123 0.0005 -0.5983
C -0.6298 -0.2606 0.7353
H -2.7356 0.8841 3.1041
C -1.5900 0.5412 1.3275
H -0.8431 0.1859 -3.1755
C 2.3803 1.0026 -2.8884
C 0.9706 0.3483 -0.8782
N 2.3857 1.1881 -4.1912
H -1.7258 -1.0082 4.3381
S 0.8813 0.8710 -4.7840
C -0.0533 -1.3275 1.4060
C -1.4188 -0.7974 3.3242
H 3.2852 1.1643 -2.3217
H 0.6970 -1.9312 0.9184

Rotational constants (GHz): 2.270, 0.269, 0.254

### Cc1ccc(/N=C/c2cnnn2C(F)(F)F)cc1CC(F)(F)F, C13H10F6N4

33
Cc1ccc(/N=C/c2cnnn2C(F)(F)F)cc1CC(F)(F)F
H -1.9990 0.6813 2.5409
F 0.1034 -1.5672 -2.6821
H 1.0132 -3.0501 -0.7640
H -2.0981 -4.3657 0.8968
C -1.8741 -2.2264 0.7595
H -3.2766 -1.4032 2.1502
F 0.1145 -3.6838 -3.0827
C 1.5841 3.1525 0.6940
H 1.5030 3.6433 2.8435
H -3.5810 -3.4558 1.1502
C -2.6631 -3.4920 0.5684
C -1.6352 -0.0698 1.8547
C 2.3307 3.6045 -1.6620
C -0.6524 -2.0099 0.1074
C 0.8354 1.9299 0.4504
C 0.0526 -0.8284 0.3224
N 2.2314 3.8813 -0.2634
N 2.8351 4.9700 0.2732
C 1.8280 3.8619 1.8438
F 3.0224 4.5362 -2.2661
C -0.4397 0.1556 1.1777
C -0.0733 -3.0312 -0.8360
C -2.3420 -1.2409 1.6301
H -2.9302 -3.6441 -0.4762
N 0.2434 1.3628 1.4285
H 1.0103 -0.6872 -0.1624
F 1.1176 3.5357 -2.2018
H 0.7920 1.5441 -0.5691
F 2.9178 2.4257 -1.8549
N 2.5848 4.9508 1.5435
C -0.3981 -2.7419 -2.2815
H -0.4403 -4.0333 -0.6264
F -1.7166 -2.7047 -2.5070

Rotational constants (GHz): 0.428, 0.127, 0.103